A distorted molecule, computed positions (Å) and forces (eV/Å, ±0.009). Atoms in the order of the SMILES, hydrogens last

**O=[N+]([O-])/C=C/C=C/C=C/C(F)(F)F**

Energy above the relaxed shape: 5.425 eV

O1: at (-0.140, 4.533, -1.468); force (4.504, -1.315, -2.103)
N2: at (-1.261, 4.181, -1.220); force (3.957, 3.275, 0.896)
O3: at (-2.013, 5.073, -1.131); force (-6.676, 2.012, 0.276)
C4: at (-1.413, 2.983, -0.634); force (-2.762, -3.656, 1.530)
C5: at (-0.507, 2.065, -0.517); force (5.705, -2.365, -0.040)
C6: at (-0.575, 0.583, 0.017); force (-10.170, 13.536, -0.783)
C7: at (0.314, -0.175, -0.051); force (15.106, -7.412, -3.301)
C8: at (0.208, -1.516, 0.237); force (-1.291, -2.539, 3.615)
C9: at (1.230, -2.311, 0.491); force (1.246, -2.833, -1.265)
C10: at (0.961, -3.745, 0.928); force (5.410, -4.913, 1.254)
F11: at (1.837, -4.285, 1.938); force (-0.347, 2.991, 0.450)
F12: at (-0.163, -4.130, 1.405); force (-2.024, 0.852, -0.904)
F13: at (1.486, -4.817, 0.038); force (-2.336, 2.842, -0.955)
H14: at (-2.308, 2.772, -0.134); force (-1.749, 0.325, -0.014)
H15: at (0.584, 2.401, -0.836); force (-2.324, -1.005, 0.325)
H16: at (-1.526, 0.306, 0.346); force (-1.427, -0.557, 0.492)
H17: at (1.551, -0.041, -0.445); force (-3.819, 0.662, 0.930)
H18: at (-0.658, -1.863, 0.814); force (-0.536, 0.202, -0.950)
H19: at (2.242, -2.150, 0.086); force (-0.467, -0.101, 0.545)

Bond to hydrogen, length, relaxed length, force on H away from its neighbour:
C4–H14 1.047 1.077 1.423
C5–H15 1.185 1.083 -2.511
C6–H16 1.044 1.083 1.603
C7–H17 1.305 1.084 -3.832
C8–H18 1.097 1.083 -0.140
C9–H19 1.102 1.081 -0.644